Electron affinities of radicals (computed, gas phase, 298.15 K, from a machine-learned potential, ±2 kJ/mol)

| radical | anion | electron affinity (kJ/mol) |
| --- | --- | --- |
| COC[N]C(=O)NCCl | COC[N-]C(=O)NCCl | 303.7 |
| COC[N]C(=O)NCN | COC[N-]C(=O)NCN | 264.2 |
| COCNC(=O)[N]CN | COCNC(=O)[N-]CN | 254.9 |
| COCNC(=O)NC[NH] | COCNC(=O)NC[NH-] | 151.9 |
| COC[N]C(=O)NCO | COC[N-]C(=O)NCO | 287.5 |
| COCNC(=O)[N]CO | COCNC(=O)[N-]CO | 285.4 |
| COCNC(=O)NC[O] | COCNC(=O)NC[O-] | 271.5 |
| COC[N]C(=O)Nc1ccc(Cl)cc1 | COC[N-]C(=O)Nc1ccc(Cl)cc1 | 303.5 |
| COCNC(=O)[N]c1ccc(Cl)cc1 | COCNC(=O)[N-]c1ccc(Cl)cc1 | 282.8 |
| COC[N]C(N)=O | COC[N-]C(N)=O | 259.0 |
| COCNC([NH])=O | COCNC([NH-])=O | 271.9 |
| CO[N]C(=O)NB(O)O | CO[N-]C(=O)NB(O)O | 242.9 |
| CONC(=O)[N]B(O)O | CONC(=O)[N-]B(O)O | 345.4 |
| CONC(=O)NB([O])O | CONC(=O)NB([O-])O | 378.1 |
| CO[N]C(=O)NBr | CO[N-]C(=O)NBr | 235.8 |
| CONC(=O)[N]Br | CONC(=O)[N-]Br | 304.9 |
| CO[N]C(=O)NC(F)(F)F | CO[N-]C(=O)NC(F)(F)F | 249.0 |
| CONC(=O)[N]C(F)(F)F | CONC(=O)[N-]C(F)(F)F | 390.5 |
| CO[N]C(N)=O | CO[N-]C(N)=O | 189.8 |
| CONC([NH])=O | CONC([NH-])=O | 279.5 |
| COc1ccc([N]C(=O)Nc2ccccc2)cc1 | COc1ccc([N-]C(=O)Nc2ccccc2)cc1 | 254.3 |
| COc1ccc(NC(=O)[N]c2ccccc2)cc1 | COc1ccc(NC(=O)[N-]c2ccccc2)cc1 | 266.8 |
| CP(C)[N]C(=O)NCO | CP(C)[N-]C(=O)NCO | 240.2 |
| CP(C)NC(=O)[N]CO | CP(C)NC(=O)[N-]CO | 298.2 |
| CP(C)NC(=O)NC[O] | CP(C)NC(=O)NC[O-] | 286.1 |
| CP(C)[N]C(=O)NN | CP(C)[N-]C(=O)NN | 231.2 |
| CP(C)NC(=O)[N]N | CP(C)NC(=O)[N-]N | 164.6 |
| CP(C)NC(=O)N[NH] | CP(C)NC(=O)N[NH-] | 116.8 |